# Electron affinities of radicals (calculated, gas phase, 298.15 K, ±0.4 kcal/mol)

| radical | anion | electron affinity (kcal/mol) |
| --- | --- | --- |
| C#CC[N]CC=C | C#CC[N-]CC=C | 28.1 |
| [C]#CC=C=O | [C-]#CC=C=O | 64.7 |
| [C]#CCNCC=C | [C-]#CCNCC=C | 70.2 |
| [O]C(=O)C1COOO1 | O=C([O-])C1COOO1 | 94.1 |